Isomers, computed (isolated molecules, 298.15 K)

C14H15F2N3O2 (±0.9 kcal/mol)

isomer	relative enthalpy (kcal/mol)
NNc1cnccc1COc1ccc(CO)c(C(F)F)c1	36.0
COc1ccc(O)c(CN(C)c2cnccc2C(F)F)n1	14.7
C=C(C=O)[C@@H]1CC[C@H](C(=O)Nc2cccc(C(F)F)n2)N1	0.0

C5H6ClNO (±0.18 kcal/mol)

isomer	relative enthalpy (kcal/mol)
N#C[C@@H]1CO[C@H](Cl)C1	1.0
N#C[C@@H]1CO[C@@H](Cl)C1	0.0

C13H20N5O4PS (±0.3 kcal/mol)

isomer	relative enthalpy (kcal/mol)
C[C@@H]1CC(/C=N\O)(/C=N\O)[C@H](C(=O)Oc2nnns2)C[C@@H]1P(C)C	2.2
C[C@@H]1CC(/C=N\O)(/C=N\O)[C@@H](C(=O)Oc2nnns2)C[C@@H]1P(C)C	0.9
C[C@@H]1CC(/C=N\O)(/C=N\O)[C@@H](C(=O)Oc2nnns2)C[C@H]1P(C)C	0.9
C[C@@H]1CC(/C=N\O)(/C=N\O)[C@H](C(=O)Oc2nnns2)C[C@H]1P(C)C	0.0

C11H13N3O3 (±0.3 kcal/mol)

isomer	relative enthalpy (kcal/mol)
O=[N+]([O-])c1cnc2c(n1)[C@@H]1COCC[C@@H]1CC2	1.1
O=[N+]([O-])c1cnc2c(n1)[C@@H]1COCC[C@H]1CC2	0.0

C5H7N3O2 (±0.2 kcal/mol)

isomer	relative enthalpy (kcal/mol)
C/N=C(/CC#N)C[N+](=O)[O-]	0.5
C/N=C(\CC#N)C[N+](=O)[O-]	0.0

C21H26N2O (±0.3 kcal/mol)

isomer	relative enthalpy (kcal/mol)
O[C@@H](Nc1ccccc1)N1CCCC[C@H]2Cc3ccccc3C[C@H]21	2.6
O[C@@H](Nc1ccccc1)N1CCCC[C@@H]2Cc3ccccc3C[C@@H]21	2.5
O[C@@H](Nc1ccccc1)N1CCCC[C@H]2Cc3ccccc3C[C@@H]21	2.3
O[C@@H](Nc1ccccc1)N1CCCC[C@@H]2Cc3ccccc3C[C@H]21	0.0

C8H7BrFNO (±0.5 kcal/mol)

isomer	relative enthalpy (kcal/mol)
O=C(CF)Nc1cccc(Br)c1	1.9
O=C(NCBr)c1cccc(F)c1	0.0

C14H19N5O2 (±0.3 kcal/mol)

isomer	relative enthalpy (kcal/mol)
C[C@@H](c1[nH]ccc1OCc1ccnnc1)[C@@](N)(O)[C@@H]1CN1	3.7
C[C@@H](c1[nH]ccc1OCc1ccnnc1)[C@](N)(O)[C@H]1CN1	3.4
C[C@@H](c1[nH]ccc1OCc1ccnnc1)[C@](N)(O)[C@@H]1CN1	2.1
C[C@@H](c1[nH]ccc1OCc1ccnnc1)[C@@](N)(O)[C@H]1CN1	0.0